**Computed isomers (isolated molecules, 298.15 K, machine-learned potential, ±1.2 kJ/mol)**

C6H9NO2S2

isomer: relative enthalpy (kJ/mol)
C[S@](=O)c1ccc([S@](C)=O)[nH]1: 0
C[S@@](=O)c1ccc([S@](C)=O)[nH]1: 1

C17H23N5S2

c1cnc([C@H](CS[C@@H]2CC[C@H]3CCS[C@H]3C2)Cn2cncn2)cn1: 0
c1cnc([C@H](CS[C@H]2CC[C@H]3CCS[C@@H]3C2)Cn2cncn2)cn1: 3
c1cnc([C@H](CS[C@H]2CC[C@@H]3CCS[C@H]3C2)Cn2cncn2)cn1: 3
c1cnc([C@H](CS[C@H]2CC[C@H]3CCS[C@H]3C2)Cn2cncn2)cn1: 10